Enthalpies of isomers, computed (isolated molecules, 298.15 K)

C9H14O3S (±0.2 kcal/mol):

| isomer | relative enthalpy (kcal/mol) |
| --- | --- |
| C=C[C@H](CCO)S/C=C\C(=O)OC | 0.3 |
| C=C[C@H](CCO)S/C=C/C(=O)OC | 0.0 |

C14H18O2 (±0.7 kcal/mol):

| isomer | relative enthalpy (kcal/mol) |
| --- | --- |
| COC(=O)[C@H]1CCC[C@@H]1Cc1ccccc1 | 15.9 |
| CC(=O)O[C@H]1CCC[C@@H]1Cc1ccccc1 | 11.8 |
| CC(=O)O[C@H]1CCC[C@@H](c2ccccc2)C1 | 6.9 |
| C[C@H]1C[C@@H](c2ccccc2)CC[C@@H]1C(=O)O | 0.0 |